## Enthalpies of isomers (calculated, isolated molecules, 298.15 K)

### C9H17ClN2O (±2 kJ/mol)

isomer,relative enthalpy (kJ/mol)
NC[C@@]1(CCl)CCCC[C@@H]1C(N)=O,0.0
C[C@](CC=O)([C@@H]1CCCN1)[C@@H](N)Cl,113.2
CN[C@@H]1CC[C@]2(Cl)N[C@@H](OC)C[C@H]12,128.9

### C11H10BrNO3 (±1.1 kJ/mol)

isomer,relative enthalpy (kJ/mol)
C=CO[C@@H](Br)/C=C/c1ccc([N+](=O)[O-])cc1,0.0
C=CO[C@@H](Br)/C=C\c1ccc([N+](=O)[O-])cc1,5.5

### C8H11F3O (±0.9 kJ/mol)

isomer,relative enthalpy (kJ/mol)
C=C[C@@H](O)C[C@H](C=C)C(F)(F)F,0.0
C=C[C@@H](O)C[C@@H](C=C)C(F)(F)F,2.7

### C10H14OSi (±0.9 kJ/mol)

isomer,relative enthalpy (kJ/mol)
COc1ccc(/C(C)=C/[SiH3])cc1,0.0
COc1ccc(/C(C)=C\[SiH3])cc1,0.0

### C11H13ClN2O (±3 kJ/mol)

isomer,relative enthalpy (kJ/mol)
CN(C)/C=N/C(=O)Cc1ccc(Cl)cc1,0.0
CN(C)[C@@H]1C(=O)N[C@H]1c1ccc(Cl)cc1,56.6

### C5H9ClO2 (±0.8 kJ/mol)

isomer,relative enthalpy (kJ/mol)
O[C@@H](CCCl)[C@@H]1CO1,0.0
O[C@@H](CCCl)[C@H]1CO1,0.8

### C8H11N5O2 (±1 kJ/mol)

isomer,relative enthalpy (kJ/mol)
N#Cc1nnn(C[C@@H]2OCCC[C@@H]2O)n1,0.0
N#Cc1nnn(C[C@@H]2OCCC[C@H]2O)n1,5.3

### C5H10O2 (±1.4 kJ/mol)

isomer,relative enthalpy (kJ/mol)
CCC/C(O)=C/O,0.0
CO[C@@H]1CCCO1,7.2
C=C[C@@H](O)CCO,28.5
CO[C@@H]1CCOC1,47.3
C=C[C@@H](O)COC,72.6